## Reaction enthalpies from bond strengths, computed (isolated molecules, 298.15 K, bond dissociation enthalpies in kcal/mol, ±0.5 kcal/mol)

CC(CCO)N(C)C + F → CC(CF)N(C)C + CO: ΔH 18.0 kcal/mol
  broken: C-C in CC(CCO)N(C)C 89.7, F-H in F 136.3
  formed: C-F in CC(CF)N(C)C 112.0, C-H in CO 96.0